## Calculated interaction energies (gas phase, molecules kept rigid in the shapes that they have in contact, zero with the same shapes far apart, ±0.1 kcal/mol)

### CSCCC#N and phenol (Oc1ccccc1), C···O

distance (Å)  energy (kcal/mol)
2.69          -5.3
2.89          -8.5
3.09          -9.2
3.29          -8.8
3.49          -7.9
3.79          -6.3
4.09          -5.0
4.59          -3.3
5.09          -2.2
6.09          -1.1
7.09          -0.6
9.09          -0.2

### CSC(=O)C[SiH3] and acetic acid (CC(=O)O), O···H

distance (Å)  energy (kcal/mol)
1.42          -1.7
1.62          -6.7
1.82          -7.8
2.02          -7.3
2.22          -6.2
2.52          -4.5
2.82          -3.2
3.32          -1.8
3.82          -1.0
4.82          -0.3
5.82          -0.1
7.82          0.0

### NCCCCl and acetylene (C#C), N···H

distance (Å)  energy (kcal/mol)
1.85          -1.7
2.05          -3.7
2.25          -4.1
2.45          -3.9
2.65          -3.4
2.95          -2.6
3.25          -1.9
3.75          -1.1
4.25          -0.6
5.25          -0.2
6.25          -0.1
8.25          0.0

### CC(=O)C(O)O and ethylene (C=C), H···C

distance (Å)  energy (kcal/mol)
2.02          -2.0
2.22          -3.8
2.42          -4.3
2.62          -4.0
2.82          -3.5
3.12          -2.7
3.42          -2.0
3.92          -1.1
4.42          -0.7
5.42          -0.3
6.42          -0.1
8.42          0.0

### CP(C)CCO and thiophene (c1ccsc1), P···C

distance (Å)  energy (kcal/mol)
3.54          -2.5
3.74          -4.4
3.94          -4.9
4.14          -4.6
4.34          -4.1
4.64          -3.1
4.94          -2.3
5.44          -1.4
5.94          -0.9
6.94          -0.4
7.94          -0.2
9.94          -0.1

### CSCC(C)=O and benzonitrile (N#Cc1ccccc1), S···C

distance (Å)  energy (kcal/mol)
3.16          -2.1
3.36          -4.4
3.56          -4.9
3.76          -4.6
3.96          -4.0
4.26          -3.1
4.56          -2.3
5.06          -1.3
5.56          -0.8
6.56          -0.3
7.56          -0.2
9.56          -0.1